Reaction energies, computed (isolated molecules, 298.15 K, ±0.6 kcal/mol)

| reaction | type | reaction enthalpy (kcal/mol) |
| --- | --- | --- |
| NC(=O)C=CC(O)F + methane (C) -> C=CC(O)F + acetamide (CC(N)=O) | exchange of groups with methane | 5.0 |
| NC(=O)C=CC(O)F + hydrogen bromide (Br) -> NC(=O)C(Br)CC(O)F | addition of hydrogen bromide to the C=C bond | -17.6 |
| NC(=O)C=CC(O)F + water (O) -> NC(=O)C(O)CC(O)F | addition of water to the C=C bond | -16.1 |
| NC(=O)C=CC(O)F + hydrogen ([H][H]) -> NC(=O)CCC(O)F | hydrogenation of the C=C bond | -34.1 |
| NC(=O)C=CC(O)F + 1,3-butadiene (C=CC=C) -> NC(=O)C1CC=CCC1C(O)F | Diels-Alder reaction with 1,3-butadiene | -41.9 |
| NC(=O)C=CC(O)F -> NC(=O)C=CC(=O)F + hydrogen ([H][H]) | loss of hydrogen from the alcohol | 7.6 |
| NC(=O)C=CC(O)F + water (O) -> NC(=O)CC(O)C(O)F | addition of water to the C=C bond | -15.7 |
| NC(=O)C=CC(O)F + chlorine (ClCl) -> NC(=O)C=CC(O)(F)Cl + hydrogen chloride (Cl) | chlorination of a saturated carbon | -31.3 |